Computed bond lengths and angles (gas phase, atoms numbered as in the SMILES, hydrogens last)

**C[C@H]1CO[C@@H]2CCCC[C@H]2C1**

bond	length (Å)
C1-C2	1.520
C2-C3	1.522
C3-O4	1.415
O4-C5	1.418
C5-C6	1.514
C6-C7	1.526
C7-C8	1.526
C8-C9	1.525
C9-C10	1.524
C10-C11	1.522
C11-C2	1.525
C10-C5	1.524
C1-H12	1.090
C1-H13	1.090
C1-H14	1.092
C2-H15	1.094
C3-H16	1.100
C3-H17	1.089
C5-H18	1.104
C6-H19	1.093
C6-H20	1.090
C7-H21	1.094
C7-H22	1.090
C8-H23	1.091
C8-H24	1.094
C9-H25	1.095
C9-H26	1.092
C10-H27	1.097
C11-H28	1.093
C11-H29	1.097

angle	value (degrees)
C1-C2-C3	110.5
C1-C2-C11	112.1
C3-C2-C11	108.9
C2-C3-O4	112.6
C3-O4-C5	111.7
O4-C5-C6	108.2
O4-C5-C10	111.2
C6-C5-C10	111.6
C5-C6-C7	110.6
C6-C7-C8	111.3
C7-C8-C9	111.0
C8-C9-C10	111.2
C9-C10-C11	113.2
C9-C10-C5	109.9

**OB(O)OCC1CC1**

bond	length (Å)
O1-B2	1.368
B2-O3	1.368
B2-O4	1.358
O4-C5	1.427
C5-C6	1.496
C6-C7	1.501
C7-C8	1.504
C8-C6	1.502
O1-H9	0.958
O3-H10	0.958
C5-H11	1.091
C5-H12	1.089
C6-H13	1.081
C7-H14	1.080
C7-H15	1.079
C8-H16	1.080
C8-H17	1.079

angle	value (degrees)
O1-B2-O3	119.1
O1-B2-O4	121.2
O3-B2-O4	119.6
B2-O4-C5	120.8
O4-C5-C6	111.3
C5-C6-C7	118.8
C5-C6-C8	118.1
C7-C6-C8	60.1
C6-C7-C8	60.0
C7-C8-C6	59.9

**C=C[C@H](O/C=C/P(C)C)C(C)=O**

bond	length (Å)
C1=C2	1.330
C2-C3	1.499
C3-O4	1.414
O4-C5	1.356
C5=C6	1.339
C6-P7	1.808
P7-C8	1.838
P7-C9	1.839
C3-C10	1.535
C10-C11	1.501
C10=O12	1.210
C1-H13	1.080
C1-H14	1.080
C2-H15	1.083
C3-H16	1.093
C5-H17	1.082
C6-H18	1.086
C8-H19	1.090
C8-H20	1.089
C8-H21	1.091
C9-H22	1.089
C9-H23	1.091
C9-H24	1.090
C11-H25	1.090
C11-H26	1.085
C11-H27	1.089

angle	value (degrees)
C1-C2-C3	124.6
C2-C3-O4	109.2
C2-C3-C10	107.5
O4-C3-C10	112.5
C3-O4-C5	116.3
O4-C5-C6	128.2
C5-C6-P7	118.8
C6-P7-C8	99.5
C6-P7-C9	99.3
C8-P7-C9	98.4
C3-C10-C11	117.2
C3-C10-O12	119.1
C11-C10-O12	123.7

**CCNS(=O)(=O)c1cccc(C(C)C)c1**

bond	length (Å)
C1-C2	1.515
C2-N3	1.463
N3-S4	1.634
S4=O5	1.426
S4=O6	1.426
S4-C7	1.765
C7:C8	1.393
C8:C9	1.387
C9:C10	1.393
C10:C11	1.393
C11-C12	1.510
C12-C13	1.528
C12-C14	1.528
C11:C15	1.397
C15:C7	1.389
C1-H16	1.088
C1-H17	1.088
C1-H18	1.090
C2-H19	1.095
C2-H20	1.088
N3-H21	1.011
C8-H22	1.080
C9-H23	1.081
C10-H24	1.082
C12-H25	1.093
C13-H26	1.090
C13-H27	1.090
C13-H28	1.089
C14-H29	1.090
C14-H30	1.089
C14-H31	1.091
C15-H32	1.082

angle	value (degrees)
C1-C2-N3	109.6
C2-N3-S4	119.1
N3-S4-O5	105.8
N3-S4-O6	106.6
N3-S4-C7	105.8
O5-S4-O6	122.3
O5-S4-C7	108.0
O6-S4-C7	107.2
S4-C7-C8	119.4
S4-C7-C15	119.2
C8-C7-C15	121.4
C7-C8-C9	118.6
C8-C9-C10	120.2
C9-C10-C11	121.4

**COC(=O)c1nonc1[C@H](O)[C@H]1CCCN1**

bond	length (Å)
C1-O2	1.436
O2-C3	1.323
C3=O4	1.210
C3-C5	1.482
C5:N6	1.304
N6:O7	1.358
O7:N8	1.375
N8:C9	1.302
C9-C10	1.499
C10-O11	1.408
C10-C12	1.533
C12-C13	1.541
C13-C14	1.531
C14-C15	1.519
C15-N16	1.464
C9:C5	1.428
N16-C12	1.472
C1-H17	1.083
C1-H18	1.087
C1-H19	1.086
C10-H20	1.090
O11-H21	0.968
C12-H22	1.093
C13-H23	1.089
C13-H24	1.089
C14-H25	1.088
C14-H26	1.091
C15-H27	1.089
C15-H28	1.097
N16-H29	1.010

angle	value (degrees)
C1-O2-C3	114.5
O2-C3-O4	124.6
O2-C3-C5	112.1
O4-C3-C5	123.2
C3-C5-N6	121.7
C3-C5-C9	129.0
N6-C5-C9	109.3
C5-N6-O7	105.7
N6-O7-N8	111.1
O7-N8-C9	106.2
N8-C9-C10	121.8
N8-C9-C5	107.7
C10-C9-C5	130.2
C9-C10-O11	112.2

**CC(=O)CC(=O)CC(=O)OO**

bond	length (Å)
C1-C2	1.501
C2=O3	1.211
C2-C4	1.518
C4-C5	1.512
C5=O6	1.207
C5-C7	1.524
C7-C8	1.497
C8=O9	1.210
C8-O10	1.341
O10-O11	1.437
C1-H12	1.085
C1-H13	1.090
C1-H14	1.090
C4-H15	1.091
C4-H16	1.091
C7-H17	1.085
C7-H18	1.093
O11-H19	0.980

angle	value (degrees)
C1-C2-O3	122.7
C1-C2-C4	116.1
O3-C2-C4	121.2
C2-C4-C5	113.9
C4-C5-O6	121.6
C4-C5-C7	119.0
O6-C5-C7	119.4
C5-C7-C8	114.5
C7-C8-O9	127.3
C7-C8-O10	110.5
O9-C8-O10	122.2
C8-O10-O11	110.7